# Calculated reaction enthalpies from bond strengths (isolated molecules, 298.15 K, bond dissociation enthalpies in kJ/mol, ±3 kJ/mol)

C=CC=C(C#CC)C(=O)c1ccco1 + hydrogen chloride, Cl -> C=CC=C(C#CC)C(=O)Cl + furan, c1ccoc1: ΔH 21.0 kJ/mol
  broken: C-C in C=CC=C(C#CC)C(=O)c1ccco1 437.1, Cl-H in hydrogen chloride, Cl 431.1
  formed: C-Cl in C=CC=C(C#CC)C(=O)Cl 345.5, C-H in furan, c1ccoc1 501.7